## Computed isomers (gas phase, 298.15 K)

### C8H12S (±0.8 kJ/mol)

isomer: ΔH relative to the lowest isomer listed (kJ/mol)
- C=C[C@@H]1C[C@H]1/C=C\SC: 0.0
- C=C[C@@H]1C[C@@H]1/C=C\SC: 0.1
- C=C[C@@H]1C[C@@H]1/C=C/SC: 2.0
- C=C[C@@H]1C[C@H]1/C=C/SC: 2.7

### C16H17ClN2O3 (±1.3 kJ/mol)

- C#Cc1ccc(Cl)c(NC(=O)[C@@H]2CCC[C@H]2[N+](=O)[O-])c1CC: 0.0
- C#Cc1ccc(Cl)c(NC(=O)[C@@H]2CCC[C@@H]2[N+](=O)[O-])c1CC: 11.0

### C5H8BrNO (±1.5 kJ/mol)

- N[C@@H]1CC[C@H](Br)C1=O: 0.0
- C[C@@H]1CC(=O)N(Br)C1: 33.5

### C3H6FNO (±0.7 kJ/mol)

- O/N=C/CCF: 0.0
- O/N=C\CCF: 1.0

### C14H14O3 (±1.1 kJ/mol)

- C#CC[C@@H](O)/C=C\C(=O)c1ccc(OC)cc1: 0.0
- C#CC[C@@H](O)/C=C/C(=O)c1ccc(OC)cc1: 0.4

### C3H4F3NO2S (±0.8 kJ/mol)

- O/N=C(\CS)OC(F)(F)F: 0.0
- O/N=C(/CS)OC(F)(F)F: 5.5

### C9H17NO (±2 kJ/mol)

- C=CCN(C=O)CC(C)(C)C: 0.0
- C=CCC[C@@H](CN)CC(C)=O: 29.7
- CC(=O)[C@@H](CN)CC1CCC1: 48.0
- NC[C@@H](CC1CCC1)[C@@H]1CO1: 170.8
- C=C(C)C[C@@H](N=O)C(C)(C)C: 210.0
- CC(C)C[C@@H](N=O)C1CCC1: 243.9

### C8H16N2 (±0.8 kJ/mol)

- C=CCCN(C)/C=C/CN: 0.0
- C=CCCN(C)/C=C\CN: 20.8